Conformers of COc1ccc(C[C@@H](CC=O)C(=O)O)cc1 (calculated, isolated molecules, atoms numbered as in the SMILES, hydrogens last, ±0.4 kJ/mol)

conformer: shape, ΔE (kJ/mol)
- 1: C1-O2-C3-C4 -1°; C5-C6-C7-C8 78°; C6-C7-C8-C9 63°; C7-C8-C9-C10 -175°; C8-C9-C10-O11 4°, 0.00
- 2: C1-O2-C3-C4 0°; C5-C6-C7-C8 98°; C6-C7-C8-C9 -58°; C7-C8-C9-C10 -168°; C8-C9-C10-O11 11°, 3.00
- 3: C1-O2-C3-C4 -179°; C5-C6-C7-C8 -76°; C6-C7-C8-C9 -179°; C7-C8-C9-C10 -179°; C8-C9-C10-O11 -1°, 3.60
- 4: C1-O2-C3-C4 0°; C5-C6-C7-C8 -82°; C6-C7-C8-C9 171°; C7-C8-C9-C10 -73°; C8-C9-C10-O11 -6°, 3.79
- 5: C1-O2-C3-C4 -179°; C5-C6-C7-C8 -105°; C6-C7-C8-C9 54°; C7-C8-C9-C10 67°; C8-C9-C10-O11 6°, 4.46